Computed positions (Å), relaxed molecules. Atoms in the order of the SMILES, hydrogens last

atom x y z
C1 1.17 0.57 -1.40
C2 0.92 1.73 -0.82
C3 -0.02 1.95 0.34
O4 -0.58 0.74 0.80
C5 0.22 0.03 1.63
C6 -0.01 -1.26 1.91
C7 -1.06 -2.05 1.33
C8 -2.09 -1.81 0.46
C9 -2.77 -3.06 0.28
C10 -2.11 -3.96 1.05
O11 -1.07 -3.37 1.69
O12 1.45 2.98 -1.14
C13 2.34 3.10 -2.15
F14 1.82 2.73 -3.32
F15 3.44 2.38 -1.96
F16 2.68 4.37 -2.22
H17 1.86 0.47 -2.23
H18 0.67 -0.30 -1.03
H19 0.51 2.47 1.14
H20 -0.84 2.59 0.02
H21 1.05 0.57 2.08
H22 0.64 -1.75 2.61
H23 -2.33 -0.86 0.03
H24 -3.63 -3.25 -0.33
H25 -2.24 -5.01 1.24

Bonds of each atom but hydrogen, with their lengths:
C1: C2 1.32, H17 1.08, H18 1.07
C2: C1 1.32, C3 1.51, O12 1.39
C3: C2 1.51, O4 1.41, H19 1.09, H20 1.09
O4: C3 1.41, C5 1.35
C5: O4 1.35, C6 1.34, H21 1.09
C6: C5 1.34, C7 1.44, H22 1.07
C7: C6 1.44, C8 1.37, O11 1.37
C8: C7 1.37, C9 1.43, H23 1.07
C9: C8 1.43, C10 1.36, H24 1.07
C10: C9 1.36, O11 1.36, H25 1.07
O11: C7 1.37, C10 1.36
O12: C2 1.39, C13 1.35
C13: O12 1.35, F14 1.33, F15 1.33, F16 1.32
F14: C13 1.33
F15: C13 1.33
F16: C13 1.32

Double bonds: C1=C2, C5=C6
Aromatic bonds: C7:C8, C7:O11, C8:C9, C9:C10, C10:O11

SMILES: C=C(CO/C=C\c1ccco1)OC(F)(F)F

---

atom x y z
C1 -0.29 2.74 3.15
C2 -0.95 2.41 1.89
C3 -1.56 2.16 0.87
C4 -2.08 1.79 -0.44
B5 -0.68 1.45 -1.06
C6 -0.04 0.03 -0.98
C7 1.19 -0.21 -1.60
C8 1.79 -1.46 -1.58
C9 1.13 -2.48 -0.91
N10 1.76 -3.81 -0.87
O11 2.83 -3.95 -1.44
O12 1.16 -4.70 -0.28
C13 -0.09 -2.30 -0.28
C14 -0.67 -1.04 -0.32
H15 0.30 3.65 3.05
H16 0.37 1.93 3.46
H17 -1.03 2.90 3.94
H18 -2.78 0.96 -0.36
H19 -2.58 2.64 -0.91
H20 -0.04 2.33 -1.55
H21 1.69 0.61 -2.11
H22 2.74 -1.65 -2.06
H23 -0.55 -3.13 0.23
H24 -1.61 -0.88 0.17

Bonds of each atom but hydrogen, with their lengths:
C1: C2 1.46, H15 1.09, H16 1.09, H17 1.09
C2: C1 1.46, C3 1.21
C3: C2 1.21, C4 1.46
C4: C3 1.46, B5 1.57, H18 1.09, H19 1.09
B5: C4 1.57, C6 1.56, H20 1.19
C6: B5 1.56, C7 1.40, C14 1.41
C7: C6 1.40, C8 1.39, H21 1.09
C8: C7 1.39, C9 1.39, H22 1.08
C9: C8 1.39, N10 1.47, C13 1.38
N10: C9 1.47, O11 1.22, O12 1.22
O11: N10 1.22
O12: N10 1.22
C13: C9 1.38, C14 1.39, H23 1.08
C14: C6 1.41, C13 1.39, H24 1.07

Double bond: N10=O11
Triple bond: C2#C3
Aromatic bonds: C6:C7, C6:C14, C7:C8, C8:C9, C9:C13, C13:C14

SMILES: CC#CCBc1ccc([N+](=O)[O-])cc1